**Computed electron affinities of radicals (isolated molecules, 298.15 K, machine-learned potential, ±3 kJ/mol)**

{"radical": "[CH2]C(=O)c1cn(C(=O)OC(CO)NC)c(C#N)n1", "anion": "[CH2-]C(=O)c1cn(C(=O)OC(CO)NC)c(C#N)n1", "electron_affinity_kj_per_mol": 234}
{"radical": "CNC(C[O])OC(=O)n1cc(C(C)=O)nc1C#N", "anion": "CNC(C[O-])OC(=O)n1cc(C(C)=O)nc1C#N", "electron_affinity_kj_per_mol": 284}